Reaction energies (calculated, isolated molecules, 298.15 K, ±0.9 kcal/mol):

reaction: type | heat of reaction (kcal/mol) | ΔG (kcal/mol) | log10 K
NCc1ccc2cccc(C3CC3)c2c1 + O[N+](=O)[O-] (nitric acid) -> NCc1ccc2cccc(C3CC3)c2c1[N+](=O)[O-] + O (water): nitration of the aromatic ring with nitric acid | -24.4 | -21.8 | 16.0
NCc1ccc2cccc(C3CC3)c2c1 + O[N+](=O)[O-] (nitric acid) -> NCc1cc2c(C3CC3)cccc2cc1[N+](=O)[O-] + O (water): nitration of the aromatic ring with nitric acid | -29.1 | -27.0 | 19.8
NCc1ccc2cccc(CN)c2c1 + C (methane) -> CN (methylamine) + Cc1ccc2cccc(CN)c2c1: exchange of groups with methane | 4.0 | 1.8 | -1.3
NCc1ccc2cccc(CN)c2c1 + ClCl (chlorine) -> NCc1ccc2cccc(C(N)Cl)c2c1 + Cl (hydrogen chloride): chlorination of a saturated carbon | -33.4 | -32.6 | 23.9